Calculated effects of one substituent (isolated molecules, 298.15 K, machine-learned potential, ±2 kJ/mol)

Bond dissociation enthalpy:

substituent: molecule | product | bond dissociation enthalpy (kJ/mol)
- aminomethyl: CC(C)(C)c1cccc(CCCN)c1 | [CH2]c1cccc(C(C)(C)C)c1 + [CH2]CN | 327.5
- acetoxy: CC(=O)OCCc1cccc(C(C)(C)C)c1 | [CH2]OC(C)=O + [CH2]c1cccc(C(C)(C)C)c1 | 326.3
- mercapto: CC(C)(C)c1cccc(CCS)c1 | [CH2]c1cccc(C(C)(C)C)c1 + [CH2]S | 302.7
- hydroxymethyl: CC(C)(C)c1cccc(CCCO)c1 | [CH2]c1cccc(C(C)(C)C)c1 + [CH2]CO | 326.7
- methyl: CCCc1cccc(C(C)(C)C)c1 | [CH2]C + [CH2]c1cccc(C(C)(C)C)c1 | 321.3
- isopropyl: CC(C)CCc1cccc(C(C)(C)C)c1 | [CH2]C(C)C + [CH2]c1cccc(C(C)(C)C)c1 | 324.0
- nitro: CC(C)(C)c1cccc(CC[N+](=O)[O-])c1 | [CH2]c1cccc(C(C)(C)C)c1 + [CH2][N+](=O)[O-] | 331.6
- acetamido: CC(=O)NCCc1cccc(C(C)(C)C)c1 | [CH2]NC(C)=O + [CH2]c1cccc(C(C)(C)C)c1 | 305.8
- cyclopropyl: CC(C)(C)c1cccc(CCC2CC2)c1 | [CH2]c1cccc(C(C)(C)C)c1 + [CH2]C1CC1 | 313.8
- ethyl: CCCCc1cccc(C(C)(C)C)c1 | [CH2]CC + [CH2]c1cccc(C(C)(C)C)c1 | 322.6
- acetyl: CC(=O)CCc1cccc(C(C)(C)C)c1 | [CH2]C(C)=O + [CH2]c1cccc(C(C)(C)C)c1 | 304.2
- methylthio: CSCCc1cccc(C(C)(C)C)c1 | [CH2]SC + [CH2]c1cccc(C(C)(C)C)c1 | 295.5
- phenyl: CC(C)(C)c1cccc(CCc2ccccc2)c1 | [CH2]c1cccc(C(C)(C)C)c1 + [CH2]c1ccccc1 | 281.5
- fluoro: CC(C)(C)c1cccc(CCF)c1 | [CH2]c1cccc(C(C)(C)C)c1 + [CH2]F | 334.5
- carboxy: CC(C)(C)c1cccc(CCC(=O)O)c1 | [CH2]c1cccc(C(C)(C)C)c1 + [CH2]C(=O)O | 312.1
- cyano: CC(C)(C)c1cccc(CCC#N)c1 | [CH2]c1cccc(C(C)(C)C)c1 + [CH2]C#N | 300.1
- tert-butyl: CC(C)(C)CCc1cccc(C(C)(C)C)c1 | [CH2]C(C)(C)C + [CH2]c1cccc(C(C)(C)C)c1 | 322.6
- dimethylamino: CN(C)CCc1cccc(C(C)(C)C)c1 | [CH2]N(C)C + [CH2]c1cccc(C(C)(C)C)c1 | 288.3
- trifluoromethyl: CC(C)(C)c1cccc(CCC(F)(F)F)c1 | [CH2]c1cccc(C(C)(C)C)c1 + [CH2]C(F)(F)F | 339.0
- vinyl: C=CCCc1cccc(C(C)(C)C)c1 | [CH2]C=C + [CH2]c1cccc(C(C)(C)C)c1 | 262.8
- ethynyl: C#CCCc1cccc(C(C)(C)C)c1 | C#C[CH2] + [CH2]c1cccc(C(C)(C)C)c1 | 279.1
- methylsulfonyl: CC(C)(C)c1cccc(CCS(C)(=O)=O)c1 | [CH2]c1cccc(C(C)(C)C)c1 + [CH2]S(C)(=O)=O | 345.6
- chloro: CC(C)(C)c1cccc(CCCl)c1 | [CH2]c1cccc(C(C)(C)C)c1 + [CH2]Cl | 321.3
- amino: CC(C)(C)c1cccc(CCN)c1 | [CH2]c1cccc(C(C)(C)C)c1 + [CH2]N | 297.4
- H: CCc1cccc(C(C)(C)C)c1 | [CH3] + [CH2]c1cccc(C(C)(C)C)c1 | 323.7
- formyl: CC(C)(C)c1cccc(CCC=O)c1 | [CH2]c1cccc(C(C)(C)C)c1 + [CH2]C=O | 297.2
- carbamoyl: CC(C)(C)c1cccc(CCC(N)=O)c1 | [CH2]c1cccc(C(C)(C)C)c1 + [CH2]C(N)=O | 316.4
- methoxycarbonyl: COC(=O)CCc1cccc(C(C)(C)C)c1 | [CH2]C(=O)OC + [CH2]c1cccc(C(C)(C)C)c1 | 313.5
- hydroxy: CC(C)(C)c1cccc(CCO)c1 | [CH2]c1cccc(C(C)(C)C)c1 + [CH2]O | 317.0
- methoxy: COCCc1cccc(C(C)(C)C)c1 | [CH2]OC + [CH2]c1cccc(C(C)(C)C)c1 | 312.6
- bromo: CC(C)(C)c1cccc(CCBr)c1 | [CH2]c1cccc(C(C)(C)C)c1 + [CH2]Br | 326.6

Condensation of the acid with methylamine with CN:

substituent: molecule | product | reaction enthalpy (kJ/mol)
- 2-furyl: O=C(O)C(Nc1ccncc1)c1ccco1 | CNC(=O)C(Nc1ccncc1)c1ccco1 + O | -46.3
- H: O=C(O)CNc1ccncc1 | CNC(=O)CNc1ccncc1 + O | -33.4
- methoxy: COC(Nc1ccncc1)C(=O)O | CNC(=O)C(Nc1ccncc1)OC + O | -48.9
- acetyl: CC(=O)C(Nc1ccncc1)C(=O)O | CNC(=O)C(Nc1ccncc1)C(C)=O + O | -48.5
- methyl: CC(Nc1ccncc1)C(=O)O | CNC(=O)C(C)Nc1ccncc1 + O | -37.9
- allyl: C=CCC(Nc1ccncc1)C(=O)O | C=CCC(Nc1ccncc1)C(=O)NC + O | -39.7

Proton affinity:

substituent: molecule | product | proton affinity (kJ/mol)
- carboxy: CS(=O)(=O)CNC(=O)C(N)C(=O)O | CS(=O)(=O)CNC(=O)C([NH3+])C(=O)O | 892.4
- chloro: CS(=O)(=O)CNC(=O)C(N)Cl | CS(=O)(=O)CNC(=O)C([NH3+])Cl | 883.5
- acetyl: CC(=O)C(N)C(=O)NCS(C)(=O)=O | CC(=O)C([NH3+])C(=O)NCS(C)(=O)=O | 913.7
- methoxy: COC(N)C(=O)NCS(C)(=O)=O | COC([NH3+])C(=O)NCS(C)(=O)=O | 917.4
- cyano: CS(=O)(=O)CNC(=O)C(N)C#N | CS(=O)(=O)CNC(=O)C([NH3+])C#N | 867.5
- fluoro: CS(=O)(=O)CNC(=O)C(N)F | CS(=O)(=O)CNC(=O)C([NH3+])F | 879.0
- acetoxy: CC(=O)OC(N)C(=O)NCS(C)(=O)=O | CC(=O)OC([NH3+])C(=O)NCS(C)(=O)=O | 915.2
- bromo: CS(=O)(=O)CNC(=O)C(N)Br | CS(=O)(=O)CNC(=O)C([NH3+])Br | 874.5
- vinyl: C=CC(N)C(=O)NCS(C)(=O)=O | C=CC([NH3+])C(=O)NCS(C)(=O)=O | 925.8
- tert-butyl: CC(C)(C)C(N)C(=O)NCS(C)(=O)=O | CC(C)(C)C([NH3+])C(=O)NCS(C)(=O)=O | 940.3
- trifluoromethyl: CS(=O)(=O)CNC(=O)C(N)C(F)(F)F | CS(=O)(=O)CNC(=O)C([NH3+])C(F)(F)F | 877.3
- ethynyl: C#CC(N)C(=O)NCS(C)(=O)=O | C#CC([NH3+])C(=O)NCS(C)(=O)=O | 917.9
- methylsulfonyl: CS(=O)(=O)CNC(=O)C(N)S(C)(=O)=O | CS(=O)(=O)CNC(=O)C([NH3+])S(C)(=O)=O | 877.9
- methyl: CC(N)C(=O)NCS(C)(=O)=O | CC([NH3+])C(=O)NCS(C)(=O)=O | 924.8
- hydroxymethyl: CS(=O)(=O)CNC(=O)C(N)CO | CS(=O)(=O)CNC(=O)C([NH3+])CO | 924.0
- methoxycarbonyl: COC(=O)C(N)C(=O)NCS(C)(=O)=O | COC(=O)C([NH3+])C(=O)NCS(C)(=O)=O | 930.5
- carbamoyl: CS(=O)(=O)CNC(=O)C(N)C(N)=O | CS(=O)(=O)CNC(=O)C([NH3+])C(N)=O | 913.5
- amino: CS(=O)(=O)CNC(=O)C(N)N | CS(=O)(=O)CNC(=O)C(N)[NH3+] | 926.4
- aminomethyl: CS(=O)(=O)CNC(=O)C(N)CN | CS(=O)(=O)CNC(=O)C([NH3+])CN | 949.5
- acetamido: CC(=O)NC(N)C(=O)NCS(C)(=O)=O | CC(=O)NC([NH3+])C(=O)NCS(C)(=O)=O | 924.8
- isopropyl: CC(C)C(N)C(=O)NCS(C)(=O)=O | CC(C)C([NH3+])C(=O)NCS(C)(=O)=O | 933.9
- benzyl: CS(=O)(=O)CNC(=O)C(N)Cc1ccccc1 | CS(=O)(=O)CNC(=O)C([NH3+])Cc1ccccc1 | 932.0
- allyl: C=CCC(N)C(=O)NCS(C)(=O)=O | C=CCC([NH3+])C(=O)NCS(C)(=O)=O | 932.3
- hydroxy: CS(=O)(=O)CNC(=O)C(N)O | CS(=O)(=O)CNC(=O)C([NH3+])O | 899.0
- methylthio: CSC(N)C(=O)NCS(C)(=O)=O | CSC([NH3+])C(=O)NCS(C)(=O)=O | 916.8
- mercapto: CS(=O)(=O)CNC(=O)C(N)S | CS(=O)(=O)CNC(=O)C([NH3+])S | 906.9
- cyclopropyl: CS(=O)(=O)CNC(=O)C(N)C1CC1 | CS(=O)(=O)CNC(=O)C([NH3+])C1CC1 | 939.7
- ethyl: CCC(N)C(=O)NCS(C)(=O)=O | CCC([NH3+])C(=O)NCS(C)(=O)=O | 928.1
- H: CS(=O)(=O)CNC(=O)CN | CS(=O)(=O)CNC(=O)C[NH3+] | 913.8
- phenyl: CS(=O)(=O)CNC(=O)C(N)c1ccccc1 | CS(=O)(=O)CNC(=O)C([NH3+])c1ccccc1 | 932.4
- formyl: CS(=O)(=O)CNC(=O)C(N)C=O | CS(=O)(=O)CNC(=O)C([NH3+])C=O | 895.4
- nitro: CS(=O)(=O)CNC(=O)C(N)[N+](=O)[O-] | CS(=O)(=O)CNC(=O)C([NH3+])[N+](=O)[O-] | 851.0
- dimethylamino: CN(C)C(N)C(=O)NCS(C)(=O)=O | CN(C)C([NH3+])C(=O)NCS(C)(=O)=O | 924.0